# Geometry, computed (gas phase, Å, at the energy minimum)

35
C11H22N2
H 0.23 -2.32 -0.44
H 1.62 0.25 0.30
C 0.08 3.02 -0.28
H 1.76 -3.34 1.15
C -0.98 0.66 -0.45
C -0.47 -1.15 1.19
H -3.03 -1.12 1.57
C 0.66 -1.64 0.31
H 0.60 0.99 -1.89
H -0.52 3.38 -1.12
H -3.42 0.27 0.57
N -1.48 -0.49 0.36
H -1.66 1.71 -2.21
H -0.97 -1.98 1.69
H -2.88 1.63 -0.94
H 2.14 -1.79 1.87
H 0.23 3.86 0.40
H 3.87 -1.57 0.34
H 0.06 1.52 1.24
C 1.89 -2.29 0.93
C 0.21 0.16 -1.31
H -0.16 -0.59 -2.01
H 3.04 -0.47 -1.49
N 2.37 -1.14 -1.13
C -0.59 1.86 0.44
H -2.50 0.19 -1.90
H -1.50 2.22 0.91
H -0.07 -0.50 1.98
H 3.31 -2.95 -0.61
C -2.64 -0.18 1.17
C 2.99 -2.03 -0.12
C 1.26 -0.48 -0.44
C -2.08 1.07 -1.43
H 1.06 2.75 -0.67
H -2.43 0.48 2.02
SMILES: CC[C@@]1(C)C[C@@H]2NCC[C@H]2CN1C

35
C11H22N2
H -1.65 1.33 1.49
H -1.94 -1.26 -2.00
H 1.78 0.31 -0.52
H 1.58 -1.37 -1.05
C -2.18 1.27 -0.96
C -0.22 -0.20 -1.19
H 0.92 2.08 -3.62
H 0.75 -0.35 -3.07
H 2.75 -0.51 1.56
H -1.38 -1.91 -0.46
C 1.11 -0.56 -0.49
N -0.93 0.83 -0.38
H -0.47 -2.22 -1.93
H 0.15 2.48 -2.08
C 0.10 0.38 -2.58
H -2.96 0.50 -0.98
H 1.45 -2.05 3.60
H 0.24 -1.82 1.00
H -0.58 -0.95 3.33
H -1.81 -0.39 1.14
N 2.07 -1.23 1.75
H 2.36 -0.55 3.74
C 0.19 0.20 1.67
C 0.26 -0.28 3.12
C 1.60 -1.07 3.15
H -2.04 1.63 -1.98
C -1.15 0.48 1.02
C 0.76 1.75 -2.59
C -1.06 -1.47 -1.40
H -2.56 2.11 -0.38
H 0.81 1.09 1.55
H -0.81 0.41 -3.17
H 0.23 0.53 3.84
C 0.88 -0.94 0.95
H 1.74 1.74 -2.10
SMILES: CC[C@@]1(C)C[C@H]2NCC[C@@H]2CN1C

35
C11H22N2
H 1.85 -1.94 0.63
H -1.65 -1.47 -0.89
H 2.39 1.31 -2.79
H 0.37 0.98 -3.91
H 1.47 -1.81 2.36
H -2.42 1.93 2.32
C 1.71 -1.24 1.47
H 0.33 -1.06 -2.48
C -1.68 1.13 2.33
H -0.71 1.56 2.56
C 1.54 1.45 -2.14
H 1.68 2.38 -1.59
H -0.43 -2.74 1.66
N 0.71 -0.21 1.24
H 2.67 -0.74 1.65
H -1.53 0.45 -2.60
C -0.62 -1.27 -0.58
H -2.64 -0.02 0.78
H -1.50 1.14 0.19
C 0.07 -0.41 -1.63
N -0.71 0.74 -2.09
H 0.49 1.62 0.27
H -0.12 -2.24 -0.57
C -1.03 -1.84 1.81
C 0.22 1.48 -2.94
H -1.94 0.45 3.14
C -0.62 -0.71 0.86
H 2.20 -0.42 -1.20
H -0.14 2.49 -3.13
H 2.14 1.18 0.65
H -2.07 -2.11 1.62
C 1.19 0.79 0.28
C -1.66 0.42 0.98
H -0.93 -1.53 2.85
C 1.36 0.27 -1.15
SMILES: CC[C@@]1(C)C[C@H]2NCC[C@H]2CN1C

24
C8H10BNO4
C 0.94 0.68 -1.67
H 2.25 -1.39 -0.57
B -0.68 0.87 2.51
O -1.10 1.33 1.30
H 0.98 -2.61 -0.85
O -0.23 -2.05 1.35
H 1.42 0.65 3.20
C 0.45 -0.61 -1.45
O 1.23 -0.34 1.44
O -1.41 1.16 3.62
C 1.18 -1.58 -0.55
C 0.65 -1.39 0.85
H 1.89 0.99 -1.25
H 0.56 2.56 -2.63
C -1.44 0.01 -2.78
H -0.51 1.11 0.57
H -2.39 -0.22 -3.23
N -0.98 1.25 -3.00
H 0.48 -0.84 3.32
H -2.19 1.68 3.42
C 0.65 0.04 2.71
C -0.77 -0.94 -2.02
C 0.20 1.56 -2.45
H -1.21 -1.92 -1.86
SMILES: O=C(Cc1ccncc1)OCB(O)O

28
C9H14N4O
H -3.24 -1.01 -0.40
H 2.71 -3.46 1.01
C -2.17 1.33 -1.63
H 3.08 -0.98 4.33
N 2.07 -0.68 2.52
O 1.21 -2.00 -0.63
H -1.85 0.89 0.45
H 1.01 2.21 -1.57
H 0.23 2.52 -0.03
H -1.00 2.82 -2.72
C 0.10 2.02 -0.99
C 1.25 -1.20 0.27
C -1.63 0.42 -0.52
H -1.59 3.38 -1.17
C -0.12 0.53 -0.75
N 3.20 -2.60 2.92
N 1.98 -1.52 1.46
C 2.66 -2.66 1.72
C 2.81 -1.37 3.36
H -3.20 1.64 -1.46
H -1.71 -1.59 0.25
H -2.15 0.77 -2.57
C -2.16 -1.00 -0.54
C -1.18 2.52 -1.69
H 0.81 0.53 1.18
H 0.13 -0.05 -1.64
H -1.93 -1.48 -1.49
N 0.69 0.01 0.33
SMILES: C[C@@H]1CCC[C@H]1NC(=O)n1cncn1

16
C5H7NO2S
H 1.46 -1.77 -0.70
H 1.15 -3.34 0.05
C -0.01 0.58 -0.39
N -1.91 3.05 1.01
C -1.12 -0.42 -0.28
H -1.42 -0.75 -1.27
C 0.23 1.53 0.80
O 1.40 2.26 0.62
H 1.68 2.07 -0.29
H 0.30 0.93 1.71
S -0.51 -1.82 0.70
C -0.95 2.40 0.93
H 0.20 -2.84 -1.36
H -1.97 -0.01 0.26
O 0.75 0.63 -1.33
C 0.70 -2.49 -0.46
SMILES: CSCC(=O)[C@@H](O)C#N